Computed reaction energies (isolated molecules, 298.15 K, machine-learned potential, ±3 kJ/mol):

reaction                                         type                                                          heat of reaction (kJ/mol)  Gibbs energy of reaction (kJ/mol)
COCC(CCCl)N=C=O → C=CC(COC)N=C=O + Cl            reverse of the addition of hydrogen chloride to the C=C bond  67.1                       21.9
C=CC(Cl)(COC)N=C=O + Cl → C=CC(COC)N=C=O + ClCl  reverse of the chlorination of a saturated carbon             120.8                      117.0
CCC(COC)N=C=O → C=CC(COC)N=C=O + [H][H]          reverse of the hydrogenation of the C=C bond                  129.5                      93.3
C=CC(C)N=C=O + COC → C=CC(COC)N=C=O + C          reverse of the exchange of groups with methane                -26.0                      -19.7
COCC(N=C=O)C(C)O → C=CC(COC)N=C=O + O            reverse of the addition of water to the C=C bond              61.3                       10.9
COCC(N=C=O)C(C)Cl → C=CC(COC)N=C=O + Cl          reverse of the addition of hydrogen chloride to the C=C bond  71.5                       25.9
COCC(CCBr)N=C=O → C=CC(COC)N=C=O + Br            reverse of the addition of hydrogen bromide to the C=C bond   76.3                       30.4
C=CC + COCCN=C=O → C=CC(COC)N=C=O + C            reverse of the exchange of groups with methane                -19.0                      -9.6